# Conformers of NC(=O)c1nc(CO)cs1 (computed, gas phase, atoms numbered as in the SMILES, hydrogens last, from a machine-learned potential, ±0.4 kJ/mol)

conformer	shape	ΔE (kJ/mol)
1	H11-N1-C2-O3 178°; N1-C2-C4-N5 1°; N5-C6-C7-O8 -57°; C6-C7-O8-H15 50°	0.00
2	H11-N1-C2-O3 1°; N1-C2-C4-N5 0°; N5-C6-C7-O8 179°; C6-C7-O8-H15 178°	0.95
3	H11-N1-C2-O3 8°; N1-C2-C4-N5 156°; N5-C6-C7-O8 -50°; C6-C7-O8-H15 49°	28.10
4	H11-N1-C2-O3 -179°; N1-C2-C4-N5 179°; N5-C6-C7-O8 -179°; C6-C7-O8-H15 -177°	32.59